## Computed electron affinities of radicals (isolated molecules, 298.15 K, from a machine-learned potential, ±0.4 kcal/mol)

radical	anion	electron affinity (kcal/mol)
[C]#CCCCC1CC1	[C-]#CCCCC1CC1	68.0
COCC(C)O[O]	COCC(C)O[O-]	34.0
OB(O)C1C=C[N]C=C1	OB(O)C1C=C[N-]C=C1	32.6
CSSCCC[O]	CSSCCC[O-]	49.0